# Isomers, computed (isolated molecules, 298.15 K)

## C6H8F2 (±0.18 kcal/mol)

isomer	ΔH relative to the lowest isomer listed (kcal/mol)
F/C=C\[C@@H]1C[C@H]1CF	0.0
F/C=C/[C@@H]1C[C@H]1CF	1.1
F/C=C\[C@@H]1C[C@@H]1CF	1.1
F/C=C/[C@@H]1C[C@@H]1CF	1.9

## C10H13NO (±0.5 kcal/mol)

isomer	ΔH relative to the lowest isomer listed (kcal/mol)
CC(=O)N[C@@H](C)c1ccccc1	0.0
C/C=C/[C@@H](O)c1ccc(N)cc1	25.1
CC(C)[C@@H]1O[C@H]1c1ccncc1	38.4
CC[C@@H]1N[C@H]1Oc1ccccc1	44.2
CN(C)[C@@H]1O[C@H]1c1ccccc1	47.9
C=C[C@@H](N/C=C/C)c1ccco1	60.5

## C12H20O3 (±0.7 kcal/mol)

isomer	ΔH relative to the lowest isomer listed (kcal/mol)
COC(=O)[C@@H]1CC[C@@H]2OCCCC[C@H]2C1	0.0
C=C[C@@H]1CC[C@@H](C(C)(C)O)[C@H](C(C)=O)O1	18.7
C1CC[C@@H]2OCC[C@@H]3OCCC[C@@]23OC1	22.1
CC(=O)C[C@@H](C)[C@@H](CO)[C@]12CC[C@H]1OC2	51.3

## C7H10O3S (±0.2 kcal/mol)

isomer	ΔH relative to the lowest isomer listed (kcal/mol)
C=C(/C=C/S(C)(=O)=O)C(C)=O	0.0
C=C(/C=C\S(C)(=O)=O)C(C)=O	2.2